# Reaction thermochemistry (computed, gas phase, 298.15 K, machine-learned potential, ±3 kJ/mol)

reaction: type; reaction enthalpy (kJ/mol); ΔG (kJ/mol); log10 K
COC(=O)CCCCCCl + O (water) = COC(=O)CCCCCO + Cl (hydrogen chloride): exchange of chlorine for hydroxyl; 20; 27; -4.7
COC(=O)CCCCCF + ClCl (chlorine) = COC(=O)CCC(Cl)CCF + Cl (hydrogen chloride): chlorination of a saturated carbon; -135; -133; 23.4